Reaction enthalpies from bond strengths, calculated (gas phase, 298.15 K, bond dissociation enthalpies in kJ/mol, from a machine-learned potential, ±2 kJ/mol)

Sc1nccc(Br)n1 + Br → BrBr + Sc1ncccn1: ΔH 46.3 kJ/mol
  broken: Br-C in Sc1nccc(Br)n1 321.4, Br-H in Br 364.7
  formed: Br-Br in BrBr 192.5, C-H in Sc1ncccn1 447.3

CCc1cocc1C(C)=O + [H][H] → C + CCc1cocc1C=O: ΔH -24.9 kJ/mol
  broken: C-C in CCc1cocc1C(C)=O 354.9, H-H in [H][H] 435.4
  formed: C-H in C 438.0, C-H in CCc1cocc1C=O 377.2